Effects of one substituent, computed (isolated molecules, 298.15 K, ±2 kJ/mol)

Bond dissociation enthalpy

{"substituent": "aminomethyl", "molecule": "CC(=O)CC(N)C(=O)NCCN", "product": "CC(=O)CC([NH])C(=O)NCCN + [H]", "bond_dissociation_enthalpy_kj_per_mol": 419}
{"substituent": "carboxy", "molecule": "CC(=O)CC(N)C(=O)NCC(=O)O", "product": "CC(=O)CC([NH])C(=O)NCC(=O)O + [H]", "bond_dissociation_enthalpy_kj_per_mol": 419}
{"substituent": "H", "molecule": "CNC(=O)C(N)CC(C)=O", "product": "CNC(=O)C([NH])CC(C)=O + [H]", "bond_dissociation_enthalpy_kj_per_mol": 422}
{"substituent": "fluoromethyl", "molecule": "CC(=O)CC(N)C(=O)NCCF", "product": "CC(=O)CC([NH])C(=O)NCCF + [H]", "bond_dissociation_enthalpy_kj_per_mol": 422}
{"substituent": "carbamoyl", "molecule": "CC(=O)CC(N)C(=O)NCC(N)=O", "product": "CC(=O)CC([NH])C(=O)NCC(N)=O + [H]", "bond_dissociation_enthalpy_kj_per_mol": 423}
{"substituent": "chloromethyl", "molecule": "CC(=O)CC(N)C(=O)NCCCl", "product": "CC(=O)CC([NH])C(=O)NCCCl + [H]", "bond_dissociation_enthalpy_kj_per_mol": 425}
{"substituent": "ethyl", "molecule": "CCCNC(=O)C(N)CC(C)=O", "product": "CCCNC(=O)C([NH])CC(C)=O + [H]", "bond_dissociation_enthalpy_kj_per_mol": 428}
{"substituent": "methoxymethyl", "molecule": "COCCNC(=O)C(N)CC(C)=O", "product": "COCCNC(=O)C([NH])CC(C)=O + [H]", "bond_dissociation_enthalpy_kj_per_mol": 429}

{"substituent": "dimethylamino", "molecule": "C=Cc1ccc2ccc(N(C)C)cc2n1", "product": "C=Cc1ccc2c[c]c(N(C)C)cc2n1 + [H]", "bond_dissociation_enthalpy_kj_per_mol": 465}
{"substituent": "tert-butyl", "molecule": "C=Cc1ccc2ccc(C(C)(C)C)cc2n1", "product": "C=Cc1ccc2c[c]c(C(C)(C)C)cc2n1 + [H]", "bond_dissociation_enthalpy_kj_per_mol": 467}
{"substituent": "isopropyl", "molecule": "C=Cc1ccc2ccc(C(C)C)cc2n1", "product": "C=Cc1ccc2c[c]c(C(C)C)cc2n1 + [H]", "bond_dissociation_enthalpy_kj_per_mol": 470}
{"substituent": "cyclopropyl", "molecule": "C=Cc1ccc2ccc(C3CC3)cc2n1", "product": "C=Cc1ccc2c[c]c(C3CC3)cc2n1 + [H]", "bond_dissociation_enthalpy_kj_per_mol": 470}
{"substituent": "carbamoyl", "molecule": "C=Cc1ccc2ccc(C(N)=O)cc2n1", "product": "C=Cc1ccc2c[c]c(C(N)=O)cc2n1 + [H]", "bond_dissociation_enthalpy_kj_per_mol": 470}
{"substituent": "vinyl", "molecule": "C=Cc1ccc2ccc(C=C)nc2c1", "product": "C=Cc1[c]cc2ccc(C=C)nc2c1 + [H]", "bond_dissociation_enthalpy_kj_per_mol": 470}
{"substituent": "phenyl", "molecule": "C=Cc1ccc2ccc(-c3ccccc3)cc2n1", "product": "C=Cc1ccc2c[c]c(-c3ccccc3)cc2n1 + [H]", "bond_dissociation_enthalpy_kj_per_mol": 472}
{"substituent": "ethyl", "molecule": "C=Cc1ccc2ccc(CC)cc2n1", "product": "C=Cc1ccc2c[c]c(CC)cc2n1 + [H]", "bond_dissociation_enthalpy_kj_per_mol": 472}
{"substituent": "methyl", "molecule": "C=Cc1ccc2ccc(C)cc2n1", "product": "C=Cc1ccc2c[c]c(C)cc2n1 + [H]", "bond_dissociation_enthalpy_kj_per_mol": 472}
{"substituent": "aminomethyl", "molecule": "C=Cc1ccc2ccc(CN)cc2n1", "product": "C=Cc1ccc2c[c]c(CN)cc2n1 + [H]", "bond_dissociation_enthalpy_kj_per_mol": 473}
{"substituent": "H", "molecule": "C=Cc1ccc2ccccc2n1", "product": "C=Cc1ccc2c[c]ccc2n1 + [H]", "bond_dissociation_enthalpy_kj_per_mol": 473}
{"substituent": "amino", "molecule": "C=Cc1ccc2ccc(N)cc2n1", "product": "C=Cc1ccc2c[c]c(N)cc2n1 + [H]", "bond_dissociation_enthalpy_kj_per_mol": 474}
{"substituent": "acetyl", "molecule": "C=Cc1ccc2ccc(C(C)=O)cc2n1", "product": "C=Cc1ccc2c[c]c(C(C)=O)cc2n1 + [H]", "bond_dissociation_enthalpy_kj_per_mol": 475}
{"substituent": "acetamido", "molecule": "C=Cc1ccc2ccc(NC(C)=O)cc2n1", "product": "C=Cc1ccc2c[c]c(NC(C)=O)cc2n1 + [H]", "bond_dissociation_enthalpy_kj_per_mol": 475}
{"substituent": "methylthio", "molecule": "C=Cc1ccc2ccc(SC)cc2n1", "product": "C=Cc1ccc2c[c]c(SC)cc2n1 + [H]", "bond_dissociation_enthalpy_kj_per_mol": 476}
{"substituent": "mercapto", "molecule": "C=Cc1ccc2ccc(S)cc2n1", "product": "C=Cc1ccc2c[c]c(S)cc2n1 + [H]", "bond_dissociation_enthalpy_kj_per_mol": 476}
{"substituent": "hydroxymethyl", "molecule": "C=Cc1ccc2ccc(CO)cc2n1", "product": "C=Cc1ccc2c[c]c(CO)cc2n1 + [H]", "bond_dissociation_enthalpy_kj_per_mol": 476}
{"substituent": "acetoxy", "molecule": "C=Cc1ccc2ccc(OC(C)=O)cc2n1", "product": "C=Cc1ccc2c[c]c(OC(C)=O)cc2n1 + [H]", "bond_dissociation_enthalpy_kj_per_mol": 478}
{"substituent": "ethynyl", "molecule": "C#Cc1ccc2ccc(C=C)nc2c1", "product": "C#Cc1[c]cc2ccc(C=C)nc2c1 + [H]", "bond_dissociation_enthalpy_kj_per_mol": 478}
{"substituent": "hydroxy", "molecule": "C=Cc1ccc2ccc(O)cc2n1", "product": "C=Cc1ccc2c[c]c(O)cc2n1 + [H]", "bond_dissociation_enthalpy_kj_per_mol": 479}
{"substituent": "bromo", "molecule": "C=Cc1ccc2ccc(Br)cc2n1", "product": "C=Cc1ccc2c[c]c(Br)cc2n1 + [H]", "bond_dissociation_enthalpy_kj_per_mol": 479}
{"substituent": "methoxycarbonyl", "molecule": "C=Cc1ccc2ccc(C(=O)OC)cc2n1", "product": "C=Cc1ccc2c[c]c(C(=O)OC)cc2n1 + [H]", "bond_dissociation_enthalpy_kj_per_mol": 479}
{"substituent": "trifluoromethyl", "molecule": "C=Cc1ccc2ccc(C(F)(F)F)cc2n1", "product": "C=Cc1ccc2c[c]c(C(F)(F)F)cc2n1 + [H]", "bond_dissociation_enthalpy_kj_per_mol": 479}
{"substituent": "carboxy", "molecule": "C=Cc1ccc2ccc(C(=O)O)cc2n1", "product": "C=Cc1ccc2c[c]c(C(=O)O)cc2n1 + [H]", "bond_dissociation_enthalpy_kj_per_mol": 480}
{"substituent": "methylsulfonyl", "molecule": "C=Cc1ccc2ccc(S(C)(=O)=O)cc2n1", "product": "C=Cc1ccc2c[c]c(S(C)(=O)=O)cc2n1 + [H]", "bond_dissociation_enthalpy_kj_per_mol": 480}
{"substituent": "chloro", "molecule": "C=Cc1ccc2ccc(Cl)cc2n1", "product": "C=Cc1ccc2c[c]c(Cl)cc2n1 + [H]", "bond_dissociation_enthalpy_kj_per_mol": 480}
{"substituent": "methoxy", "molecule": "C=Cc1ccc2ccc(OC)cc2n1", "product": "C=Cc1ccc2c[c]c(OC)cc2n1 + [H]", "bond_dissociation_enthalpy_kj_per_mol": 481}
{"substituent": "cyano", "molecule": "C=Cc1ccc2ccc(C#N)cc2n1", "product": "C=Cc1ccc2c[c]c(C#N)cc2n1 + [H]", "bond_dissociation_enthalpy_kj_per_mol": 481}
{"substituent": "formyl", "molecule": "C=Cc1ccc2ccc(C=O)cc2n1", "product": "C=Cc1ccc2c[c]c(C=O)cc2n1 + [H]", "bond_dissociation_enthalpy_kj_per_mol": 481}
{"substituent": "fluoro", "molecule": "C=Cc1ccc2ccc(F)cc2n1", "product": "C=Cc1ccc2c[c]c(F)cc2n1 + [H]", "bond_dissociation_enthalpy_kj_per_mol": 483}
{"substituent": "nitro", "molecule": "C=Cc1ccc2ccc([N+](=O)[O-])cc2n1", "product": "C=Cc1ccc2c[c]c([N+](=O)[O-])cc2n1 + [H]", "bond_dissociation_enthalpy_kj_per_mol": 485}

Oxime formation with NO

{"substituent": "nitro", "molecule": "C=C(C)C(O)C(=O)C[N+](=O)[O-]", "product": "C=C(C)C(O)C(C[N+](=O)[O-])=NO + O", "reaction_enthalpy_kj_per_mol": -54}
{"substituent": "dihydroxyboryl", "molecule": "C=C(C)C(O)C(=O)CB(O)O", "product": "C=C(C)C(O)C(CB(O)O)=NO + O", "reaction_enthalpy_kj_per_mol": -49}
{"substituent": "4-(trifluoromethyl)phenyl", "molecule": "C=C(C)C(O)C(=O)Cc1ccc(C(F)(F)F)cc1", "product": "C=C(C)C(O)C(Cc1ccc(C(F)(F)F)cc1)=NO + O", "reaction_enthalpy_kj_per_mol": -42}
{"substituent": "fluoromethyl", "molecule": "C=C(C)C(O)C(=O)CCF", "product": "C=C(C)C(O)C(CCF)=NO + O", "reaction_enthalpy_kj_per_mol": -41}
{"substituent": "H", "molecule": "C=C(C)C(O)C(C)=O", "product": "C=C(C)C(O)C(C)=NO + O", "reaction_enthalpy_kj_per_mol": -40}
{"substituent": "4-chlorophenyl", "molecule": "C=C(C)C(O)C(=O)Cc1ccc(Cl)cc1", "product": "C=C(C)C(O)C(Cc1ccc(Cl)cc1)=NO + O", "reaction_enthalpy_kj_per_mol": -39}
{"substituent": "cyclopropyl", "molecule": "C=C(C)C(O)C(=O)CC1CC1", "product": "C=C(C)C(O)C(CC1CC1)=NO + O", "reaction_enthalpy_kj_per_mol": -38}
{"substituent": "methyl", "molecule": "C=C(C)C(O)C(=O)CC", "product": "C=C(C)C(O)C(CC)=NO + O", "reaction_enthalpy_kj_per_mol": -38}
{"substituent": "ethyl", "molecule": "C=C(C)C(O)C(=O)CCC", "product": "C=C(C)C(O)C(CCC)=NO + O", "reaction_enthalpy_kj_per_mol": -38}
{"substituent": "hydroxy", "molecule": "C=C(C)C(O)C(=O)CO", "product": "C=C(C)C(O)C(CO)=NO + O", "reaction_enthalpy_kj_per_mol": -32}
{"substituent": "carboxymethyl", "molecule": "C=C(C)C(O)C(=O)CCC(=O)O", "product": "C=C(C)C(O)C(CCC(=O)O)=NO + O", "reaction_enthalpy_kj_per_mol": -28}